**Bonds broken and formed, calculated (isolated molecules, 298.15 K, bond dissociation enthalpies in kcal/mol, ±0.6 kcal/mol)**

CN(C)c1cc(C(=O)O)ccn1 + hydrogen, [H][H] → CN(C)c1cc(C=O)ccn1 + water, O; broken C-O in CN(C)c1cc(C(=O)O)ccn1 109.9, H-H in hydrogen, [H][H] 104.1; formed C-H in CN(C)c1cc(C=O)ccn1 91.2, O-H in water, O 118.6; ΔH 214.0 - 209.8 = 4.2 kcal/mol

CN(C)c1cc(C(F)(F)F)ccn1 + hydrogen, [H][H] → CN(C)c1cc(C(F)F)ccn1 + hydrogen fluoride, F; broken C-F in CN(C)c1cc(C(F)(F)F)ccn1 119.4, H-H in hydrogen, [H][H] 104.1; formed C-H in CN(C)c1cc(C(F)F)ccn1 94.1, F-H in hydrogen fluoride, F 136.3; ΔH 223.5 - 230.4 = -6.9 kcal/mol

CN(C)c1cc(S(C)(=O)=O)ccn1 + hydrogen bromide, Br → CS(=O)(=O)c1ccnc(Br)c1 + dimethylamine, CNC; broken C-N in CN(C)c1cc(S(C)(=O)=O)ccn1 98.2, Br-H in hydrogen bromide, Br 87.2; formed C-Br in CS(=O)(=O)c1ccnc(Br)c1 77.1, N-H in dimethylamine, CNC 93.8; ΔH 185.4 - 170.9 = 14.5 kcal/mol

CN(C)c1ccnc(C(C)(C)C)c1 + hydrogen peroxide, OO → CN(C)c1ccnc(O)c1 + tert-butanol, CC(C)(C)O; broken C-C in CN(C)c1ccnc(C(C)(C)C)c1 95.8, O-O in hydrogen peroxide, OO 50.1; formed C-O in CN(C)c1ccnc(O)c1 115.2, C-O in tert-butanol, CC(C)(C)O 96.1; ΔH 145.9 - 211.3 = -65.4 kcal/mol

CN(C)c1ccnc(Cl)c1 + methane, C → ethane, CC + CNc1ccnc(Cl)c1; broken C-N in CN(C)c1ccnc(Cl)c1 75.7, C-H in methane, C 104.7; formed C-C in ethane, CC 90.0, N-H in CNc1ccnc(Cl)c1 94.1; ΔH 180.4 - 184.1 = -3.7 kcal/mol